Electron affinities of radicals, calculated (isolated molecules, 298.15 K, ±0.4 kcal/mol):

radical: anion; electron affinity (kcal/mol)
[N-]=[N+]=CC([NH])=O: [N-]=[N+]=CC([NH-])=O; 69.3